Calculated conformers (isolated molecules, atoms numbered as in the SMILES, hydrogens last, from a machine-learned potential, ±0.1 kcal/mol)

CC(C)(C)C=C=CCF

conformer: shape, energy above the lowest (kcal/mol)
1: C1-C2-C5-C6 -1°; C6-C7-C8-F9 117°, 0.00
2: C1-C2-C5-C6 124°; C6-C7-C8-F9 117°, 0.01
3: C1-C2-C5-C6 123°; C6-C7-C8-F9 -120°, 0.13

CC(C)(C)C=C=CCN

1: C1-C2-C5-C6 122°; C6-C7-C8-N9 -1°; C7-C8-N9-H23 58°, 0.00
2: C1-C2-C5-C6 119°; C6-C7-C8-N9 -124°; C7-C8-N9-H23 -176°, 0.61
3: C1-C2-C5-C6 115°; C6-C7-C8-N9 -122°; C7-C8-N9-H23 65°, 0.62
4: C1-C2-C5-C6 -121°; C6-C7-C8-N9 -123°; C7-C8-N9-H23 -177°, 0.63
5: C1-C2-C5-C6 -4°; C6-C7-C8-N9 121°; C7-C8-N9-H23 -66°, 0.65

CC(C)(C)C=C=Cc1ccc(C(F)(F)F)cc1

1: C1-C2-C5-C6 121°; C6-C7-C8-C9 180°; C10-C11-C12-F13 101°, 0.00
2: C1-C2-C5-C6 -119°; C6-C7-C8-C9 180°; C10-C11-C12-F13 -143°, 0.01
3: C1-C2-C5-C6 124°; C6-C7-C8-C9 -179°; C10-C11-C12-F13 94°, 0.03
4: C1-C2-C5-C6 121°; C6-C7-C8-C9 -4°; C10-C11-C12-F13 -107°, 0.08
5: C1-C2-C5-C6 -3°; C6-C7-C8-C9 179°; C10-C11-C12-F13 -68°, 0.09